**Enthalpies of isomers, calculated (isolated molecules, 298.15 K)**

**C6H11NOS (±0.19 kcal/mol)**

| isomer | ΔH relative to the lowest isomer listed (kcal/mol) |
| --- | --- |
| C1C[C@@H]2CON[C@@H]2CS1 | 0.0 |
| C1C[C@@H]2CON[C@H]2CS1 | 0.8 |

**C5H8N2O4S (±0.5 kcal/mol)**

| isomer | ΔH relative to the lowest isomer listed (kcal/mol) |
| --- | --- |
| CS(=O)(=O)CC(=O)/N=C/C(N)=O | 0.0 |
| CS(=O)(=O)/C=N\C(=O)CC(N)=O | 4.6 |

**C5H9NO3 (±0.19 kcal/mol)**

| isomer | ΔH relative to the lowest isomer listed (kcal/mol) |
| --- | --- |
| CCO[C@@H]1N[C@@H]2O[C@@H]2O1 | 0.0 |
| CCO[C@@H]1N[C@H]2O[C@H]2O1 | 0.0 |

**C12H12Cl2 (±0.2 kcal/mol)**

| isomer | ΔH relative to the lowest isomer listed (kcal/mol) |
| --- | --- |
| Clc1ccc([C@@H]2CCC=C[C@H]2Cl)cc1 | 0.0 |
| Clc1ccc([C@@H]2CCC=C[C@@H]2Cl)cc1 | 0.4 |